Reaction enthalpies from bond strengths, computed (isolated molecules, 298.15 K, bond dissociation enthalpies in kcal/mol, ±0.6 kcal/mol)

CC(=O)CC(C)(C)Cc1ccccc1 + OO → OCc1ccccc1 + CC(=O)CC(C)(C)O
Broken: C-C in CC(=O)CC(C)(C)Cc1ccccc1 74.7, O-O in OO 50.1
Formed: C-O in OCc1ccccc1 81.3, C-O in CC(=O)CC(C)(C)O 97.7
ΔH = 124.8 - 179.0 = -54.2 kcal/mol

CC(C)(C)c1ncccn1 + O → CC(C)(O)c1ncccn1 + C
Broken: C-C in CC(C)(C)c1ncccn1 75.3, O-H in O 118.6
Formed: C-O in CC(C)(O)c1ncccn1 86.1, C-H in C 104.7
ΔH = 193.9 - 190.8 = 3.1 kcal/mol